Effects of one substituent, computed (gas phase, 298.15 K, ±0.5 kcal/mol)

Bond dissociation enthalpy

substituent	molecule	product	bond dissociation enthalpy (kcal/mol)
hydroxy	N#CN1CCC(O)CC1=O	N#CN1C[CH]C(O)CC1=O + [H]	101.5
isopropyl	CC(C)C1CCN(C#N)C(=O)C1	CC(C)C1[CH]CN(C#N)C(=O)C1 + [H]	99.8
methylthio	CSC1CCN(C#N)C(=O)C1	CSC1[CH]CN(C#N)C(=O)C1 + [H]	99.7
acetoxy	CC(=O)OC1CCN(C#N)C(=O)C1	CC(=O)OC1[CH]CN(C#N)C(=O)C1 + [H]	101.6
bromo	N#CN1CCC(Br)CC1=O	N#CN1C[CH]C(Br)CC1=O + [H]	97.7
acetyl	CC(=O)C1CCN(C#N)C(=O)C1	CC(=O)C1[CH]CN(C#N)C(=O)C1 + [H]	99.5
dimethylamino	CN(C)C1CCN(C#N)C(=O)C1	CN(C)C1[CH]CN(C#N)C(=O)C1 + [H]	100.1
methyl	CC1CCN(C#N)C(=O)C1	CC1[CH]CN(C#N)C(=O)C1 + [H]	100.2
hydroxymethyl	N#CN1CCC(CO)CC1=O	N#CN1C[CH]C(CO)CC1=O + [H]	100.2
chloro	N#CN1CCC(Cl)CC1=O	N#CN1C[CH]C(Cl)CC1=O + [H]	99.7
methoxy	COC1CCN(C#N)C(=O)C1	COC1[CH]CN(C#N)C(=O)C1 + [H]	101.1
fluoro	N#CN1CCC(F)CC1=O	N#CN1C[CH]C(F)CC1=O + [H]	101.7

Deprotonation enthalpy

substituent	molecule	product	deprotonation enthalpy (kcal/mol)
cyclopropyl	NC(C(=O)NCCc1ccccc1)C1CC1	[NH-]C(C(=O)NCCc1ccccc1)C1CC1	374.5
dimethylphosphino	CP(C)C(N)C(=O)NCCc1ccccc1	CP(C)C([NH-])C(=O)NCCc1ccccc1	370.6
dimethylamino	CN(C)C(N)C(=O)NCCc1ccccc1	CN(C)C([NH-])C(=O)NCCc1ccccc1	374.9
methoxy	COC(N)C(=O)NCCc1ccccc1	COC([NH-])C(=O)NCCc1ccccc1	369.8
amino	NC(N)C(=O)NCCc1ccccc1	[NH-]C(N)C(=O)NCCc1ccccc1	375.4
ethynyl	C#CC(N)C(=O)NCCc1ccccc1	C#CC([NH-])C(=O)NCCc1ccccc1	373.0
isopropyl	CC(C)C(N)C(=O)NCCc1ccccc1	CC(C)C([NH-])C(=O)NCCc1ccccc1	374.5
trifluoromethyl	NC(C(=O)NCCc1ccccc1)C(F)(F)F	[NH-]C(C(=O)NCCc1ccccc1)C(F)(F)F	364.6
vinyl	C=CC(N)C(=O)NCCc1ccccc1	C=CC([NH-])C(=O)NCCc1ccccc1	374.0
hydroxy	NC(O)C(=O)NCCc1ccccc1	[NH-]C(O)C(=O)NCCc1ccccc1	373.2
cyano	N#CC(N)C(=O)NCCc1ccccc1	N#CC([NH-])C(=O)NCCc1ccccc1	361.4
hydroxymethyl	NC(CO)C(=O)NCCc1ccccc1	[NH-]C(CO)C(=O)NCCc1ccccc1	366.9

Proton affinity

substituent	molecule	product	proton affinity (kcal/mol)
oxiranyl	CC(=O)C(=O)CC1CO1	CC(=[OH+])C(=O)CC1CO1	201.7
propynyl	CC#CCC(=O)C(C)=O	CC#CCC(=O)C(C)=[OH+]	192.0
ethyl	CCCC(=O)C(C)=O	CCCC(=O)C(C)=[OH+]	191.5
silyl	CC(=O)C(=O)C[SiH3]	CC(=[OH+])C(=O)C[SiH3]	191.6
propargyl	C#CCCC(=O)C(C)=O	C#CCCC(=O)C(C)=[OH+]	191.9
trimethylsilyl	CC(=O)C(=O)C[Si](C)(C)C	CC(=[OH+])C(=O)C[Si](C)(C)C	197.3
dihydroxyboryl	CC(=O)C(=O)CB(O)O	CC(=[OH+])C(=O)CB(O)O	193.7
methoxy	COCC(=O)C(C)=O	COCC(=O)C(C)=[OH+]	198.1
4-fluorophenyl	CC(=O)C(=O)Cc1ccc(F)cc1	CC(=[OH+])C(=O)Cc1ccc(F)cc1	192.1
4-aminophenyl	CC(=O)C(=O)Cc1ccc(N)cc1	CC(=[OH+])C(=O)Cc1ccc(N)cc1	200.2
fluoromethyl	CC(=O)C(=O)CCF	CC(=[OH+])C(=O)CCF	190.1
hydroxymethyl	CC(=O)C(=O)CCO	CC(=[OH+])C(=O)CCO	200.6